Calculated bonds broken and formed (gas phase, 298.15 K, bond dissociation enthalpies in kcal/mol, ±0.6 kcal/mol)

CCc1nccc(C=O)n1 + Cl → O=Cc1ccnc(CCCl)n1 + [H][H]: ΔH 15.7 kcal/mol
  broken: C-H in CCc1nccc(C=O)n1 102.3, Cl-H in Cl 103.0
  formed: C-Cl in O=Cc1ccnc(CCCl)n1 85.5, H-H in [H][H] 104.1

CC(=O)OCC=O + Br → CBr + O=CCOC=O: ΔH 12.8 kcal/mol
  broken: C-C in CC(=O)OCC=O 96.3, Br-H in Br 87.2
  formed: C-Br in CBr 70.2, C-H in O=CCOC=O 100.5

c1ncc2ccc3c(c2n1)CCCN3 + ClCl → Cl + Clc1cc2cncnc2c2c1NCCC2: ΔH -30.1 kcal/mol
  broken: H-C in c1ncc2ccc3c(c2n1)CCCN3 113.1, Cl-Cl in ClCl 57.8
  formed: H-Cl in Cl 103.0, C-Cl in Clc1cc2cncnc2c2c1NCCC2 98.0

O=CC1=CC1c1ccc(C(F)(F)F)cc1 + C → CC=O + FC(F)(F)c1ccc(C2C=C2)cc1: ΔH 3.4 kcal/mol
  broken: C-C in O=CC1=CC1c1ccc(C(F)(F)F)cc1 90.1, C-H in C 104.7
  formed: C-C in CC=O 84.4, C-H in FC(F)(F)c1ccc(C2C=C2)cc1 107.0